# Conformers of CC#C[C@@H](CS(C)(=O)=O)OC(C)=O, computed (isolated molecules, atoms numbered as in the SMILES, hydrogens last, ±0.1 kcal/mol)

conformer  shape                                                                         ΔE (kcal/mol)
1          C3-C4-C5-S6 -178°; C4-C5-S6-C7 60°; C3-C4-O10-C11 135°; C4-O10-C11-C12 172°   0.00
2          C3-C4-C5-S6 -174°; C4-C5-S6-C7 -84°; C3-C4-O10-C11 79°; C4-O10-C11-C12 -180°  0.93
3          C3-C4-C5-S6 83°; C4-C5-S6-C7 -48°; C3-C4-O10-C11 163°; C4-O10-C11-C12 172°    1.10
4          C3-C4-C5-S6 83°; C4-C5-S6-C7 -48°; C3-C4-O10-C11 164°; C4-O10-C11-C12 173°    1.11
5          C3-C4-C5-S6 -88°; C4-C5-S6-C7 -76°; C3-C4-O10-C11 160°; C4-O10-C11-C12 -179°  1.96